(MgZn)4 clusters (from a machine-learned potential, ±0.5 kcal/mol), calculated

| isomer | shape | neighbours per atom | relative energy (kcal/mol) |
| --- | --- | --- | --- |
| A | compact | 4.0 | 0 |
| B | compact | 4.0 | 1 |
| C | compact | 4.5 | 2 |
| D | compact | 3.8 | 3 |

Isomer A (Å):
atom,x,y,z
Mg,0.858,-1.824,1.331
Mg,2.273,-2.725,-1.207
Mg,-0.954,1.084,0.176
Zn,-0.247,-1.431,-1.522
Zn,-1.730,-0.926,1.987
Zn,1.703,0.060,-1.028
Mg,-0.273,1.120,-2.787
Zn,0.344,0.616,2.619

Neighbours:
Mg: 2 with 1 Mg and 4 Zn, 2 with 1 Mg and 2 Zn
Zn: 2 with 4 Mg and 1 Zn, 2 with 2 Mg and 1 Zn

Isomer B (Å):
8
Mg4Zn4
Zn     -0.235     -0.984     -2.262
Zn     -0.822      2.254      1.587
Mg     -0.296     -0.640      1.328
Zn      1.601      1.266      1.371
Mg      2.734     -1.164      2.159
Mg      2.216     -0.779     -0.802
Mg     -0.323      1.621     -1.098
Zn      1.562      0.830     -2.981

Neighbours:
Mg: 1 with 3 Mg and 2 Zn, 1 with 2 Mg and 1 Zn, 1 with 2 Mg and 3 Zn, 1 with 1 Mg and 4 Zn
Zn: 3 with 2 Mg and 1 Zn, 1 with 4 Mg and 1 Zn

Isomer C (Å):
atom,x,y,z
Zn,1.100,0.254,-2.980
Mg,2.617,-0.634,-0.583
Mg,-0.564,0.135,-0.630
Zn,0.339,-2.120,0.804
Mg,-1.196,1.881,-2.970
Zn,0.720,-2.404,-1.687
Zn,-1.346,-0.914,-3.209
Mg,-1.991,-2.816,-1.038

Neighbours:
Mg: 2 with 1 Mg and 3 Zn, 1 with 3 Mg and 4 Zn, 1 with 1 Mg and 2 Zn
Zn: 2 with 3 Mg and 1 Zn, 2 with 3 Mg and 2 Zn

* * *

(NaBr)2 clusters (from a machine-learned potential, ±0.5 kcal/mol)

| isomer | shape | neighbours per atom | relative energy (kcal/mol) |
| --- | --- | --- | --- |
| A | flat | 2.0 | 0 |
| B | straight | 1.5 | 26 |
| C | flat | 2.0 | 105 |

Isomer A (Å):
Br (2.76, -2.73, -1.27); Na (0.25, -3.55, -0.83); Na (1.26, -1.02, -2.68); Br (-1.25, -1.83, -2.23)

Neighbours:
Br: 2 with 2 Na
Na: 2 with 2 Br

Isomer B (Å):
atom,x,y,z
Na,0.781,-1.012,-5.250
Na,-1.018,3.021,-2.342
Br,-1.887,4.929,-0.890
Br,-0.104,0.943,-3.897

Neighbours:
Br: 1 with 1 Na, 1 with 2 Na
Na: 1 with 1 Br, 1 with 2 Br

Isomer C (Å):
atom,x,y,z
Na,2.430,-8.214,6.075
Br,-0.887,-5.307,1.514
Na,0.715,-6.537,3.292
Br,1.839,-5.900,0.929

Neighbours:
Br: 2 with 1 Br and 1 Na
Na: 1 with 1 Na, 1 with 2 Br and 1 Na

* * *

B2H6 clusters (±0.05 eV)

| isomer | shape | neighbours per atom | relative energy (eV) |
| --- | --- | --- | --- |
| A | compact | 2.0 | 0.0 |
| B | compact | 2.0 | 1.9 |

Isomer A (Å):
H -0.951 0.995 1.171
B 0.097 -0.634 -0.479
H 1.088 1.257 0.901
B 0.075 0.692 0.662
H 1.123 -0.934 -0.988
H 0.262 -0.595 0.819
H -0.915 -1.201 -0.719
H -0.091 0.652 -0.635

Neighbours:
B: 2 with 4 H
H: 4 with 1 B, 2 with 2 B

Isomer B (Å):
H (1.14, -3.10, -0.06); H (-1.26, -1.67, -1.19); H (-0.13, 0.03, -1.13); B (0.52, -2.08, 0.10); H (0.03, -1.42, -2.42); H (0.30, -1.77, 1.23); H (0.68, -1.70, -1.97); B (-0.18, -1.16, -1.10)

Neighbours:
B: 1 with 1 B and 2 H, 1 with 1 B and 4 H
H: 4 with 1 B, 2 with 1 B and 1 H

* * *

SiO2 clusters by size (errors not measured)

| units | shape | neighbours per atom | binding energy per unit, from single units (kJ/mol) |
| --- | --- | --- | --- |
| 2 | flat | 2.0 | 214 |
| 3 | long | 2.2 | 302 |